Calculated conformers of CS(=O)(=O)OCCc1ccco1 (gas phase, atoms numbered as in the SMILES, hydrogens last, ±0.4 kJ/mol)

conformer: shape, ΔE (kJ/mol)
1: C1-S2-O5-C6 -80°; S2-O5-C6-C7 137°; O5-C6-C7-C8 -65°; C6-C7-C8-C9 110°, 0.00
2: C1-S2-O5-C6 159°; S2-O5-C6-C7 73°; O5-C6-C7-C8 58°; C6-C7-C8-C9 -104°, 3.57
3: C1-S2-O5-C6 179°; S2-O5-C6-C7 158°; O5-C6-C7-C8 -69°; C6-C7-C8-C9 0°, 4.58
4: C1-S2-O5-C6 -177°; S2-O5-C6-C7 94°; O5-C6-C7-C8 175°; C6-C7-C8-C9 106°, 6.15
5: C1-S2-O5-C6 176°; S2-O5-C6-C7 174°; O5-C6-C7-C8 176°; C6-C7-C8-C9 106°, 6.61